# Proton affinities (computed, gas phase, 298.15 K, machine-learned potential, ±0.5 kcal/mol)

## OCCCC(O)=CBr

ion formed: atom, proton affinity (kcal/mol)
- OC(=CBr)CCC[OH2+]: O, 203.5

## OCCCC(O)=Cc1ccccc1

- OC(=Cc1ccccc1)CCC[OH2+]: O, 209.8